# Geometry (calculated, gas phase, Å, at the energy minimum)

26
C11H11NO2S
C 0.950 2.177 0.790
C 1.105 -1.285 -0.783
O 0.472 4.834 0.996
C 0.578 -2.128 0.359
H 1.194 2.676 1.714
H -0.344 2.919 -2.259
H 0.662 -1.611 -1.725
C 0.843 0.193 -0.591
C -1.719 -1.832 -0.437
S 1.622 -2.752 1.450
N 0.165 4.339 -0.078
H -1.385 -1.246 -1.279
H 1.596 0.238 1.420
C 0.301 0.955 -1.625
H -2.785 -1.990 -0.345
H -0.957 -4.137 1.648
H -2.473 -3.219 1.587
C -0.875 -2.343 0.476
C 1.168 0.819 0.614
H 0.052 0.481 -2.565
H -1.112 -2.668 2.580
H 2.178 -1.453 -0.846
C -1.390 -3.138 1.638
C 0.403 2.902 -0.258
C 0.076 2.316 -1.469
O -0.326 4.953 -1.014
SMILES: C=C(C)C(=S)Cc1ccc([N+](=O)[O-])cc1